Calculated enthalpies of isomers (isolated molecules, 298.15 K):

C6H10O6 (±0.5 kcal/mol):

| isomer | enthalpy above the lowest of these (kcal/mol) |
| --- | --- |
| O=C(O)CCC(O)(O)CC(=O)O | 0.0 |
| O=C(O)CC[C@@H](O)[C@@H](O)C(=O)O | 7.5 |
| COC(=O)[C@@H](O)[C@H](O)CC(=O)O | 20.3 |
| O=C(O)CCOC(=O)OCCO | 21.7 |
| O=C(O)COC(=O)OCCCO | 24.8 |
| CO[C@@](O)(COC(C)=O)C(=O)O | 25.7 |
| CC(=O)OCOC(=O)OCCO | 28.7 |
| O=C(O)CCOCOCC(=O)O | 30.0 |
| CC(=O)OCOCOCC(=O)O | 35.4 |
| COCOC(=O)OCOC(C)=O | 35.5 |
| COCCOC(=O)OCC(=O)O | 35.6 |
| COCOC(=O)[C@@H](O)C(=O)OC | 45.9 |

C14H21N2OP (±0.8 kcal/mol):

| isomer | enthalpy above the lowest of these (kcal/mol) |
| --- | --- |
| C[C@@H]1C[C@@H](P(C)C)[C@H](/N=C(\O)c2cccnc2)C1 | 0.0 |
| CP(C)[C@@](C)(C(=O)c1ccccn1)[C@H]1CCNC1 | 13.2 |

C10H18N2S (±0.2 kcal/mol):

| isomer | enthalpy above the lowest of these (kcal/mol) |
| --- | --- |
| C1CNC[C@@H]2CC[C@@H]3NC[C@]23SC1 | 0.0 |
| C1CNC[C@@H]2CC[C@H]3NC[C@@]23SC1 | 2.9 |
| C1CNC[C@@H]2CC[C@@H]3NC[C@@]23SC1 | 28.1 |
| C1CNC[C@@H]2CC[C@H]3NC[C@]23SC1 | 35.2 |